A relaxed molecule, calculated positions (bohr). Atoms in the order of the SMILES, hydrogens last

# COc1ccc(/C=C/CC2CC2)cc1

30
COc1ccc(/C=C/CC2CC2)cc1
C -7.050 8.538 1.187
O -6.932 6.219 -0.135
C -4.773 4.850 0.122
C -4.678 2.590 -1.246
C -2.567 1.065 -1.122
C -0.474 1.731 0.367
C 1.819 0.185 0.539
C 2.358 -1.887 -0.804
C 4.739 -3.386 -0.508
C 4.221 -6.087 0.249
C 6.073 -8.115 -0.451
C 3.551 -7.975 -1.761
C -0.618 3.976 1.726
C -2.735 5.544 1.623
H -6.940 8.243 3.224
H -8.864 9.369 0.716
H -5.538 9.809 0.599
H -6.288 2.078 -2.394
H -2.545 -0.676 -2.193
H 3.210 0.841 1.900
H 1.021 -2.595 -2.187
H 5.964 -2.477 0.883
H 5.774 -3.411 -2.300
H 3.264 -6.308 2.042
H 7.721 -7.548 -1.514
H 6.382 -9.642 0.864
H 3.528 -7.313 -3.694
H 2.167 -9.407 -1.330
H 0.965 4.532 2.897
H -2.754 7.270 2.708

Double bond: C7=C8
Aromatic bonds: C3:C4, C3:C14, C4:C5, C5:C6, C6:C13, C13:C14